## Conformers (computed, gas phase, atoms numbered as in the SMILES, hydrogens last, ±0.4 kJ/mol)

### C=C(C)C(=O)C(N)=O

conformer,shape,ΔE (kJ/mol)
1,C1-C2-C4-O5 173°; C2-C4-C6-N7 168°; C4-C6-N7-H14 8°,0.0
2,C1-C2-C4-O5 -22°; C2-C4-C6-N7 167°; C4-C6-N7-H14 173°,8.6

### C=C(C)C(=O)C=O

conformer,shape,ΔE (kJ/mol)
1,C1-C2-C4-O5 -173°; C2-C4-C6-O7 19°,0.0
2,C1-C2-C4-O5 -11°; C2-C4-C6-O7 -14°,9.6

### C=CC(=O)C(=O)C#N

conformer,shape,ΔE (kJ/mol)
1,C1-C2-C3-O4 0°; C2-C3-C5-O6 0°,0.0
2,C1-C2-C3-O4 173°; C2-C3-C5-O6 -21°,4.8

### C=CC(=O)C(=O)C(=O)OC

conformer,shape,ΔE (kJ/mol)
1,C1-C2-C3-O4 2°; C2-C3-C5-O6 -5°; C3-C5-C7-O8 -86°; C5-C7-O9-C10 -179°,0.0
2,C1-C2-C3-O4 5°; C2-C3-C5-O6 -14°; C3-C5-C7-O8 -72°; C5-C7-O9-C10 179°,0.1
3,C1-C2-C3-O4 -1°; C2-C3-C5-O6 -4°; C3-C5-C7-O8 -89°; C5-C7-O9-C10 -179°,0.1
4,C1-C2-C3-O4 177°; C2-C3-C5-O6 -42°; C3-C5-C7-O8 -52°; C5-C7-O9-C10 177°,1.6
5,C1-C2-C3-O4 -177°; C2-C3-C5-O6 39°; C3-C5-C7-O8 -129°; C5-C7-O9-C10 180°,3.8

### C=CC(=O)C(=O)C(C)(C)C

conformer,shape,ΔE (kJ/mol)
1,C1-C2-C3-O4 -3°; C2-C3-C5-O6 19°; C3-C5-C7-C8 -69°,0.0
2,C1-C2-C3-O4 -180°; C2-C3-C5-O6 58°; C3-C5-C7-C8 162°,2.2
3,C1-C2-C3-O4 180°; C2-C3-C5-O6 -55°; C3-C5-C7-C8 81°,2.2

### C=CC(=O)C(=O)C(C)=O

conformer,shape,ΔE (kJ/mol)
1,C1-C2-C3-O4 -179°; C2-C3-C5-O6 58°; C3-C5-C7-C8 -150°,0.0
2,C1-C2-C3-O4 -178°; C2-C3-C5-O6 52°; C3-C5-C7-C8 -142°,0.1
3,C1-C2-C3-O4 -7°; C2-C3-C5-O6 32°; C3-C5-C7-C8 -136°,1.4